## Conformers (computed, isolated molecules, atoms numbered as in the SMILES, hydrogens last, from a machine-learned potential, ±0.004 eV)

### OCC[C@H]1C[C@H]1/C=C\c1ccc(Cl)cc1

conformer,shape,ΔE (eV)
1,H16-O1-C2-C3 -178°; O1-C2-C3-C4 -57°; C2-C3-C4-C5 -147°; C5-C6-C7-C8 -174°; C7-C8-C9-C10 -32°,0.000
2,H16-O1-C2-C3 -37°; O1-C2-C3-C4 77°; C2-C3-C4-C5 -156°; C5-C6-C7-C8 -159°; C7-C8-C9-C10 142°,0.032
3,H16-O1-C2-C3 -176°; O1-C2-C3-C4 -178°; C2-C3-C4-C5 -151°; C5-C6-C7-C8 -165°; C7-C8-C9-C10 146°,0.039
4,H16-O1-C2-C3 -52°; O1-C2-C3-C4 72°; C2-C3-C4-C5 -157°; C5-C6-C7-C8 -142°; C7-C8-C9-C10 44°,0.039
5,H16-O1-C2-C3 -179°; O1-C2-C3-C4 64°; C2-C3-C4-C5 88°; C5-C6-C7-C8 -171°; C7-C8-C9-C10 -34°,0.052

### OCC[C@H]1C[C@@H]1/C=C/c1ccc(Cl)cc1

conformer,shape,ΔE (eV)
1,H16-O1-C2-C3 -61°; O1-C2-C3-C4 63°; C2-C3-C4-C5 -155°; C5-C6-C7-C8 150°; C7-C8-C9-C10 1°,0.000
2,H16-O1-C2-C3 176°; O1-C2-C3-C4 -63°; C2-C3-C4-C5 -153°; C5-C6-C7-C8 146°; C7-C8-C9-C10 -5°,0.036
3,H16-O1-C2-C3 53°; O1-C2-C3-C4 -63°; C2-C3-C4-C5 87°; C5-C6-C7-C8 -95°; C7-C8-C9-C10 159°,0.092
4,H16-O1-C2-C3 66°; O1-C2-C3-C4 62°; C2-C3-C4-C5 -159°; C5-C6-C7-C8 20°; C7-C8-C9-C10 14°,0.119
5,H16-O1-C2-C3 -180°; O1-C2-C3-C4 65°; C2-C3-C4-C5 -156°; C5-C6-C7-C8 -92°; C7-C8-C9-C10 167°,0.125

### OCC[C@H]1C[C@@H]1/C=C\c1ccc(Cl)cc1

conformer,shape,ΔE (eV)
1,H16-O1-C2-C3 -178°; O1-C2-C3-C4 65°; C2-C3-C4-C5 -163°; C5-C6-C7-C8 151°; C7-C8-C9-C10 -143°,0.000
2,H16-O1-C2-C3 54°; O1-C2-C3-C4 -64°; C2-C3-C4-C5 88°; C5-C6-C7-C8 165°; C7-C8-C9-C10 36°,0.026
3,H16-O1-C2-C3 74°; O1-C2-C3-C4 -59°; C2-C3-C4-C5 -144°; C5-C6-C7-C8 140°; C7-C8-C9-C10 -41°,0.037
4,H16-O1-C2-C3 61°; O1-C2-C3-C4 178°; C2-C3-C4-C5 -155°; C5-C6-C7-C8 150°; C7-C8-C9-C10 42°,0.055
5,H16-O1-C2-C3 -177°; O1-C2-C3-C4 -76°; C2-C3-C4-C5 -51°; C5-C6-C7-C8 -121°; C7-C8-C9-C10 -32°,0.104

### CC(=O)N[C@]1(N(C)c2cocn2)C[C@H]2[C@H](OCC[C@H]2F)[C@H]1N

conformer,shape,ΔE (eV)
1,C1-C2-N4-C5 167°; C2-N4-C5-N6 65°; N4-C5-N6-C7 33°; C5-N6-C8-C9 101°; C15-C21-N22-H42 45°; hydrogen bond N4-H···O16 2.03 Å,0.000
2,C1-C2-N4-C5 -176°; C2-N4-C5-N6 -98°; N4-C5-N6-C7 52°; C5-N6-C8-C9 -131°; C15-C21-N22-H42 -49°; hydrogen bond N22-H···O3 2.07 Å,0.117
3,C1-C2-N4-C5 -170°; C2-N4-C5-N6 90°; N4-C5-N6-C7 -58°; C5-N6-C8-C9 128°; C15-C21-N22-H42 -50°; hydrogen bond N4-H···N12 2.27 Å,0.118
4,C1-C2-N4-C5 179°; C2-N4-C5-N6 68°; N4-C5-N6-C7 -102°; C5-N6-C8-C9 -144°; C15-C21-N22-H42 78°,0.189
5,C1-C2-N4-C5 -15°; C2-N4-C5-N6 57°; N4-C5-N6-C7 -135°; C5-N6-C8-C9 -29°; C15-C21-N22-H42 61°; hydrogen bond N4-H···O16 2.05 Å,0.233

### CC(=O)N[C@]1(N(C)c2cocn2)C[C@H]2[C@H](OCC[C@@H]2F)[C@@H]1N

conformer,shape,ΔE (eV)
1,C1-C2-N4-C5 176°; C2-N4-C5-N6 74°; N4-C5-N6-C7 -95°; C5-N6-C8-C9 2°; C15-C21-N22-H42 98°; C13 on C14 axial; C21 on C15 equatorial; F20 on C19 axial; hydrogen bond N4-H···N22 2.05 Å; hydrogen bond N22-H···O16 2.08 Å,0.000
2,C1-C2-N4-C5 -174°; C2-N4-C5-N6 72°; N4-C5-N6-C7 61°; C5-N6-C8-C9 102°; C15-C21-N22-H42 -20°; C13 on C14 axial; C21 on C15 equatorial; F20 on C19 axial; hydrogen bond N4-H···N22 2.07 Å; hydrogen bond N22-H···O16 2.17 Å,0.051
3,C1-C2-N4-C5 169°; C2-N4-C5-N6 178°; N4-C5-N6-C7 -78°; C5-N6-C8-C9 6°; C15-C21-N22-H42 -48°; C13 on C14 axial; C21 on C15 equatorial; F20 on C19 axial,0.125
4,C1-C2-N4-C5 175°; C2-N4-C5-N6 68°; N4-C5-N6-C7 -97°; C5-N6-C8-C9 -7°; C15-C21-N22-H42 70°; hydrogen bond N4-H···N22 2.14 Å,0.251

### CC(=O)N[C@]1(N(C)c2cocn2)C[C@H]2[C@@H](OCC[C@@H]2F)[C@H]1N

conformer,shape,ΔE (eV)
1,C1-C2-N4-C5 172°; C2-N4-C5-N6 -180°; N4-C5-N6-C7 -156°; C5-N6-C8-C9 149°; C15-C21-N22-H42 156°; C13 on C14 equatorial; C21 on C15 equatorial; F20 on C19 equatorial; hydrogen bond N4-H···N12 1.98 Å,0.000
2,C1-C2-N4-C5 -25°; C2-N4-C5-N6 -70°; N4-C5-N6-C7 -59°; C5-N6-C8-C9 -123°; C15-C21-N22-H42 -53°; C13 on C14 equatorial; C21 on C15 equatorial; F20 on C19 equatorial; hydrogen bond N22-H···N12 2.22 Å,0.000
3,C1-C2-N4-C5 170°; C2-N4-C5-N6 -87°; N4-C5-N6-C7 55°; C5-N6-C8-C9 -135°; C15-C21-N22-H42 172°,0.022
4,C1-C2-N4-C5 -174°; C2-N4-C5-N6 -175°; N4-C5-N6-C7 55°; C5-N6-C8-C9 -119°; C15-C21-N22-H42 78°; hydrogen bond N4-H···N12 2.21 Å; hydrogen bond N22-H···O16 2.21 Å,0.033
5,C1-C2-N4-C5 -167°; C2-N4-C5-N6 83°; N4-C5-N6-C7 -61°; C5-N6-C8-C9 150°; C15-C21-N22-H42 83°; hydrogen bond N4-H···N12 2.24 Å,0.080